**Conformers (calculated, gas phase, atoms numbered as in the SMILES, hydrogens last, machine-learned potential, ±0.004 eV)**

CS[C@H]1C[C@@H]2OCC[C@H](/C=N\O)C[C@]2(O)CN1

conformer	shape	ΔE (eV)
1	C1-S2-C3-C4 175°; C8-C9-C10-N11 160°; C10-N11-O12-H31 -180°; C13-C14-O15-H34 15°; hydrogen bond O15-H···O12 2.16 Å	0.000
2	C1-S2-C3-C4 172°; C8-C9-C10-N11 155°; C10-N11-O12-H31 -179°; C13-C14-O15-H34 50°; S2 on C3 equatorial; O6 on C5 axial; C13 on C14 equatorial; O15 on C14 axial	0.027
3	C1-S2-C3-C4 171°; C8-C9-C10-N11 73°; C10-N11-O12-H31 177°; C13-C14-O15-H34 -169°; S2 on C3 equatorial; O6 on C5 axial; C13 on C14 equatorial; O15 on C14 axial	0.076
4	C1-S2-C3-C4 58°; C8-C9-C10-N11 79°; C10-N11-O12-H31 177°; C13-C14-O15-H34 166°	0.093
5	C1-S2-C3-C4 58°; C8-C9-C10-N11 -69°; C10-N11-O12-H31 -180°; C13-C14-O15-H34 167°	0.152

Oc1ccc2cc(Cc3ccccc3)oc2c1

conformer	shape	ΔE (eV)
1	H18-O1-C2-C3 0°; C6-C7-C8-C9 0°; C7-C8-C9-C10 -93°	0.000
2	H18-O1-C2-C3 -179°; C6-C7-C8-C9 116°; C7-C8-C9-C10 120°	0.029
3	H18-O1-C2-C3 -1°; C6-C7-C8-C9 111°; C7-C8-C9-C10 -66°	0.029
4	H18-O1-C2-C3 0°; C6-C7-C8-C9 109°; C7-C8-C9-C10 93°	0.031
5	H18-O1-C2-C3 0°; C6-C7-C8-C9 -107°; C7-C8-C9-C10 -73°	0.035

C/C(=C/c1cccs1)[Si](C)(C)C

conformer	shape	ΔE (eV)
1	C2-C3-C4-C5 -64°; C1-C2-Si9-C10 -93°	0.000
2	C2-C3-C4-C5 -115°; C1-C2-Si9-C10 -29°	0.014
3	C2-C3-C4-C5 7°; C1-C2-Si9-C10 -121°	0.071

C/C(=C\c1cccs1)[Si](C)(C)C

conformer	shape	ΔE (eV)
1	C2-C3-C4-C5 21°; C1-C2-Si9-C10 -56°	0.000
2	C2-C3-C4-C5 20°; C1-C2-Si9-C10 -121°	0.074

CCc1ccc([C@H](Br)S(C)(=O)=O)c(S(=O)(=O)[C@@H](OC)C(C)(C)C)c1

conformer	shape	ΔE (eV)
1	C1-C2-C3-C4 3°; C5-C6-C7-Br8 56°; C6-C7-S9-C10 -56°; C6-C13-S14-O15 -171°; C13-S14-C17-O18 -72°	0.000
2	C1-C2-C3-C4 -91°; C5-C6-C7-Br8 71°; C6-C7-S9-C10 -168°; C6-C13-S14-O15 -166°; C13-S14-C17-O18 53°	0.064
3	C1-C2-C3-C4 -94°; C5-C6-C7-Br8 66°; C6-C7-S9-C10 -172°; C6-C13-S14-O15 -2°; C13-S14-C17-O18 -67°	0.121
4	C1-C2-C3-C4 -96°; C5-C6-C7-Br8 51°; C6-C7-S9-C10 71°; C6-C13-S14-O15 39°; C13-S14-C17-O18 156°	0.127

NC[C@H](CF)CC(=O)O

conformer	shape	ΔE (eV)
1	H10-N1-C2-C3 85°; N1-C2-C3-C4 69°; C2-C3-C4-F5 65°; C2-C3-C6-C7 -53°; C3-C6-C7-O8 96°	0.000
2	H10-N1-C2-C3 60°; N1-C2-C3-C4 168°; C2-C3-C4-F5 57°; C2-C3-C6-C7 52°; C3-C6-C7-O8 101°; hydrogen bond O9-H···N1 1.86 Å	0.010
3	H10-N1-C2-C3 62°; N1-C2-C3-C4 171°; C2-C3-C4-F5 173°; C2-C3-C6-C7 -81°; C3-C6-C7-O8 -23°	0.012
4	H10-N1-C2-C3 178°; N1-C2-C3-C4 76°; C2-C3-C4-F5 -65°; C2-C3-C6-C7 -163°; C3-C6-C7-O8 5°	0.018
5	H10-N1-C2-C3 84°; N1-C2-C3-C4 -174°; C2-C3-C4-F5 -63°; C2-C3-C6-C7 -98°; C3-C6-C7-O8 -119°; hydrogen bond O9-H···N1 1.78 Å	0.037